Calculated enthalpies of isomers of C17H15N3O (gas phase, 298.15 K, ±1.3 kJ/mol)

{"isomer": "O[C@H](c1ccc2ccccc2c1)[C@H]1CCc2ncnnc21", "delta_h_relative_to_the_lowest_isomer_listed_kj_per_mol": 0}
{"isomer": "O[C@H](c1ccc2ccccc2c1)[C@@H]1CCc2ncnnc21", "delta_h_relative_to_the_lowest_isomer_listed_kj_per_mol": 3}